Geometry and vibrations (computed, isolated molecules, Å, at the energy minimum):

O[C@@H]1CCN[C@H]2CCCOCC[C@H]12, C10H19NO2

Vibrational wavenumbers, cm⁻¹: 69, 102, 141, 170, 205, 234, 261, 279, 294, 313, 359, 376, 397, 433, 472, 482, 530, 570, 613, 692, 765, 793, 814, 868, 882, 886, 902, 942, 959, 987, 1015, 1020, 1051, 1061, 1077, 1102, 1120, 1131, 1146, 1162, 1173, 1176, 1192, 1221, 1251, 1258, 1270, 1278, 1286, 1314, 1332, 1346, 1349, 1368, 1378, 1382, 1387, 1394, 1404, 1407, 1426, 1429, 1436, 1478, 1485, 1486, 1498, 1502, 1505, 1510, 1523, 2934, 2971, 2988, 2990, 2994, 3021, 3030, 3039, 3046, 3048, 3072, 3077, 3080, 3083, 3087, 3095, 3115, 3524, 3842
Zero-point energy: 767 kJ/mol
Entropy at 298.15 K (vibrations below 60 cm^-1 counted as 60): 441.9 J/(mol K)
Rotational constants (GHz): 1.378, 0.599, 0.485

32
C10H19NO2
H -2.092 3.292 -0.287
C -2.306 1.163 -0.157
H 2.779 -0.796 1.519
O -0.409 2.509 -0.997
H 0.463 -2.765 1.701
C -0.430 -0.377 0.774
C 1.686 -1.251 -0.263
H -0.995 -1.241 0.386
H -3.314 1.385 0.202
H -2.051 0.444 1.850
H -2.282 2.510 -1.861
C 0.696 -0.087 -0.230
H -0.852 1.632 1.377
H -0.555 -0.794 2.758
H 2.534 -0.955 -0.892
C -1.812 2.418 -0.874
C 1.011 -1.879 2.049
H 0.892 -0.259 -2.371
H 1.242 0.783 0.148
O 1.013 -2.354 -0.874
H -0.365 1.840 -2.946
H 1.626 -3.090 -0.916
C 0.158 1.686 -1.994
C 2.185 -1.622 1.124
H 1.363 -2.076 3.061
H -0.753 -0.281 -1.832
H -2.414 0.329 -0.848
H 2.831 -2.501 1.063
H 1.177 2.056 -2.109
C -1.413 0.766 1.022
N 0.179 -0.685 2.071
C 0.207 0.201 -1.656

O[C@@H]1CCNN1, C3H8N2O

Vibrational wavenumbers, cm⁻¹: 65, 231, 346, 430, 543, 678, 801, 833, 864, 885, 900, 953, 980, 1030, 1059, 1114, 1150, 1232, 1254, 1274, 1308, 1343, 1383, 1413, 1429, 1494, 1517, 1527, 3044, 3056, 3083, 3115, 3140, 3507, 3526, 3823
Zero-point energy: 325 kJ/mol
Entropy at 298.15 K (vibrations below 60 cm^-1 counted as 60): 318.4 J/(mol K)
Rotational constants (GHz): 5.823, 3.659, 2.857

14
C3H8N2O
H -0.823 -0.650 -1.716
N -0.365 -1.291 0.215
H -1.006 1.528 -0.797
H -1.365 -1.413 0.323
C -0.125 1.006 -0.431
H 0.587 1.450 1.615
O 1.222 -0.692 -1.397
H 0.760 1.531 -0.783
N 0.094 -0.583 1.374
H -1.136 1.100 1.495
C -0.089 -0.439 -0.934
C -0.154 0.842 1.100
H 1.093 -0.743 1.399
H 1.307 -1.646 -1.464

O[C@@H]1CCc2ncncc2C[C@H]1OCc1cncnc1, C14H16N4O2

Vibrational wavenumbers, cm⁻¹: 19, 38, 45, 68, 76, 105, 142, 190, 203, 259, 285, 306, 315, 329, 357, 361, 406, 427, 442, 452, 466, 481, 528, 538, 596, 614, 638, 658, 667, 746, 753, 796, 829, 837, 871, 905, 927, 934, 946, 979, 998, 1007, 1011, 1020, 1046, 1063, 1070, 1080, 1103, 1119, 1122, 1132, 1141, 1164, 1189, 1196, 1216, 1224, 1242, 1264, 1268, 1276, 1286, 1296, 1302, 1338, 1353, 1362, 1376, 1381, 1387, 1404, 1416, 1436, 1444, 1447, 1472, 1478, 1494, 1495, 1500, 1504, 1605, 1607, 1627, 1635, 2976, 3014, 3019, 3028, 3038, 3048, 3101, 3104, 3109, 3121, 3154, 3155, 3164, 3191, 3196, 3809
Zero-point energy: 774 kJ/mol
Entropy at 298.15 K (vibrations below 60 cm^-1 counted as 60): 541.5 J/(mol K)
Rotational constants (GHz): 0.466, 0.295, 0.198

36
C14H16N4O2
C 1.031 -0.007 -0.531
H 1.667 2.602 0.285
H -3.159 3.682 1.676
C -2.601 2.935 1.128
C 0.169 2.973 -1.233
H 2.341 -1.742 0.949
H 0.134 4.059 -1.201
C -0.086 -2.222 1.889
N -1.283 -2.599 2.345
C 1.896 1.063 -1.184
N -1.634 3.388 0.329
C 0.436 -2.672 0.685
C 1.750 -2.188 0.143
N -2.952 1.668 1.324
N -1.555 -3.968 0.407
H -0.022 -3.976 -0.969
C -1.216 1.108 -0.230
H 2.312 3.121 -1.259
C -0.359 -3.571 -0.022
C 1.554 2.490 -0.796
O 1.604 -1.258 -0.921
H -0.016 2.667 -2.267
H -2.514 -0.273 0.785
H -2.929 -3.758 1.926
H 1.782 0.950 -2.271
C -1.954 -3.450 1.573
C -0.938 2.473 -0.353
H -0.472 0.226 -2.043
H 2.314 -3.020 -0.279
O 3.249 0.865 -0.820
H 3.449 -0.052 -1.028
H 0.472 -1.530 2.511
H 1.108 0.102 0.557
C -0.436 0.058 -0.963
C -2.246 0.768 0.636
H -0.894 -0.912 -0.780

O[C@@H]1CNCC[C@@H]2CCNC[C@H]21, C9H18N2O

Vibrational wavenumbers, cm⁻¹: 85, 110, 153, 213, 242, 252, 266, 303, 340, 364, 372, 426, 443, 477, 491, 520, 556, 584, 741, 807, 815, 854, 885, 919, 933, 958, 974, 1004, 1033, 1036, 1057, 1078, 1107, 1115, 1143, 1155, 1171, 1182, 1188, 1208, 1221, 1237, 1262, 1268, 1280, 1299, 1318, 1330, 1338, 1357, 1365, 1382, 1392, 1397, 1400, 1418, 1424, 1432, 1479, 1484, 1486, 1503, 1504, 1507, 1515, 1522, 2919, 2930, 2956, 2962, 2974, 3015, 3022, 3031, 3050, 3061, 3071, 3075, 3080, 3090, 3106, 3538, 3569, 3819
Zero-point energy: 723 kJ/mol
Entropy at 298.15 K (vibrations below 60 cm^-1 counted as 60): 422.9 J/(mol K)
Rotational constants (GHz): 1.329, 0.805, 0.544

30
C9H18N2O
H 1.293 -0.597 -0.449
H 1.869 1.369 2.652
H 0.719 -0.789 -3.027
H 1.505 -0.928 3.134
H -2.799 -0.250 1.408
C -0.329 -0.462 2.377
H 0.336 1.904 0.946
C -1.015 -0.975 1.116
N -1.265 -0.176 -2.565
C 0.117 0.126 -2.906
C -1.328 -0.963 -1.343
C 0.651 0.291 -0.430
H -0.683 -1.089 3.194
H -0.653 0.564 2.598
C 0.719 0.972 -1.800
O -2.413 -1.127 1.362
H -1.707 -0.682 -3.319
H 0.175 1.920 -1.753
C 1.815 0.617 1.852
H -1.401 0.753 -0.079
H -2.360 -1.250 -1.154
H 0.139 0.667 -3.852
H 2.840 0.332 1.607
N 1.116 -0.590 2.268
C 1.166 1.264 0.634
H 1.761 1.202 -2.033
H 1.904 1.934 0.188
H -0.644 -1.989 0.953
C -0.794 -0.161 -0.159
H -0.730 -1.887 -1.420